Enthalpies of isomers (computed, isolated molecules, 298.15 K)

**C8H12FNO2 (±0.2 kcal/mol)**

{"isomer": "O=C(O)[C@]12CCC[C@@H]1[C@@H](F)NC2", "enthalpy_above_the_lowest_of_these_kcal_per_mol": 15.0}
{"isomer": "O=C(O)[C@]12CCC[C@@H]1[C@H](F)NC2", "enthalpy_above_the_lowest_of_these_kcal_per_mol": 14.9}
{"isomer": "O=C(O)[C@]12CCC[C@H]1[C@@H](F)NC2", "enthalpy_above_the_lowest_of_these_kcal_per_mol": 2.0}
{"isomer": "O=C(O)[C@]12CCC[C@H]1[C@H](F)NC2", "enthalpy_above_the_lowest_of_these_kcal_per_mol": 0.0}

**C12H13NO (±0.6 kcal/mol)**

{"isomer": "C=CCC[C@H](C#N)Oc1ccccc1", "enthalpy_above_the_lowest_of_these_kcal_per_mol": 0.0}
{"isomer": "COC[C@H]1C[C@@H]1c1ccc(C#N)cc1", "enthalpy_above_the_lowest_of_these_kcal_per_mol": 5.3}

**C6H7BrN2O3 (±0.5 kcal/mol)**

{"isomer": "COC(=O)c1[nH]nc(Br)c1CO", "enthalpy_above_the_lowest_of_these_kcal_per_mol": 43.4}
{"isomer": "CC(=O)N[C@H]1C(=O)NC(=O)[C@@H]1Br", "enthalpy_above_the_lowest_of_these_kcal_per_mol": 0.0}
{"isomer": "C#CCNC(=O)[C@H](CBr)[N+](=O)[O-]", "enthalpy_above_the_lowest_of_these_kcal_per_mol": 127.2}

**C8H7FN2O (±0.5 kcal/mol)**

{"isomer": "OCc1nc2ccc(F)cc2[nH]1", "enthalpy_above_the_lowest_of_these_kcal_per_mol": 0.0}
{"isomer": "N#C[C@](O)(CF)c1ccncc1", "enthalpy_above_the_lowest_of_these_kcal_per_mol": 23.1}
{"isomer": "OCc1ccc2nc(F)[nH]c2c1", "enthalpy_above_the_lowest_of_these_kcal_per_mol": 2.4}
{"isomer": "COc1nc2ccc(F)cc2[nH]1", "enthalpy_above_the_lowest_of_these_kcal_per_mol": 2.9}
{"isomer": "O=C1N[C@H](F)[C@H]1c1ccncc1", "enthalpy_above_the_lowest_of_these_kcal_per_mol": 13.0}
{"isomer": "N#Cc1cc(CCO)c(F)cn1", "enthalpy_above_the_lowest_of_these_kcal_per_mol": 20.6}
{"isomer": "COc1ccc2nc(F)[nH]c2c1", "enthalpy_above_the_lowest_of_these_kcal_per_mol": 9.7}
{"isomer": "C#Cc1cnc(F)c(NC)c1O", "enthalpy_above_the_lowest_of_these_kcal_per_mol": 46.2}

**C7H14OSi (±0.19 kcal/mol)**

{"isomer": "C=C[C@H](O)C[C@@H]([SiH3])C=C", "enthalpy_above_the_lowest_of_these_kcal_per_mol": 0.7}
{"isomer": "C=C[C@H](O)C[C@H]([SiH3])C=C", "enthalpy_above_the_lowest_of_these_kcal_per_mol": 0.0}

**C19H34N2O2 (±0.3 kcal/mol)**

{"isomer": "CN[C@H]1CCCN[C@H]([C@H](O)[C@@H]2C[C@@H]3[C@H]2CC[C@H]2CCCC[C@H]23)O1", "enthalpy_above_the_lowest_of_these_kcal_per_mol": 0.0}
{"isomer": "CN[C@H]1CCCN[C@H]([C@H](O)[C@@H]2C[C@@H]3[C@H]2CC[C@H]2CCCC[C@@H]23)O1", "enthalpy_above_the_lowest_of_these_kcal_per_mol": 4.6}
{"isomer": "CN[C@H]1CCCN[C@H]([C@H](O)[C@@H]2C[C@@H]3[C@@H]2CC[C@H]2CCCC[C@@H]23)O1", "enthalpy_above_the_lowest_of_these_kcal_per_mol": 12.8}
{"isomer": "CN[C@H]1CCCN[C@H]([C@H](O)[C@@H]2C[C@@H]3[C@H]2CC[C@@H]2CCCC[C@@H]23)O1", "enthalpy_above_the_lowest_of_these_kcal_per_mol": 6.7}

**C16H22ClN3O2 (±0.9 kcal/mol)**

{"isomer": "COC1([C@H](CN)[C@@H]2CC[C@@H](C#Cc3nnc(Cl)o3)CC2)CC1", "enthalpy_above_the_lowest_of_these_kcal_per_mol": 69.8}
{"isomer": "Cl[C@H]1Cc2nc(C[C@H]3CC[C@@H]4CCO[C@@H]4C3)nnc2CCO1", "enthalpy_above_the_lowest_of_these_kcal_per_mol": 0.0}

**C8H18N2O2S (±0.2 kcal/mol)**

{"isomer": "CN(C)[C@H]1CCCC[C@@H]1S(N)(=O)=O", "enthalpy_above_the_lowest_of_these_kcal_per_mol": 0.0}
{"isomer": "CN(C)[C@H]1CCCC[C@H]1S(N)(=O)=O", "enthalpy_above_the_lowest_of_these_kcal_per_mol": 3.2}